# Reaction enthalpies from bond strengths, computed (isolated molecules, 298.15 K, bond dissociation enthalpies in kcal/mol, ±0.5 kcal/mol)

NCC(=O)NCc1ccncc1 + hydrogen bromide, Br -> Brc1ccncc1 + CNC(=O)CN
Broken: C-C in NCC(=O)NCc1ccncc1 95.4, Br-H in hydrogen bromide, Br 87.2
Formed: C-Br in Brc1ccncc1 81.0, C-H in CNC(=O)CN 93.1
ΔH = 182.6 - 174.1 = 8.5 kcal/mol

CC(C)CC(=O)NCN + chlorine, ClCl -> CC(Cl)CC(=O)NCN + chloromethane, CCl
Broken: C-C in CC(C)CC(=O)NCN 89.3, Cl-Cl in chlorine, ClCl 57.8
Formed: C-Cl in CC(Cl)CC(=O)NCN 84.5, C-Cl in chloromethane, CCl 83.6
ΔH = 147.1 - 168.1 = -21.0 kcal/mol

COC1=NNCC1 + water, O -> methyl hydroperoxide, COO + C1=NNCC1
Broken: O-C in COC1=NNCC1 106.6, O-H in water, O 118.6
Formed: O-O in methyl hydroperoxide, COO 44.1, C-H in C1=NNCC1 111.9
ΔH = 225.2 - 156.0 = 69.2 kcal/mol

O=C(CCO)OCC(F)(F)F + hydrogen, [H][H] -> COC(=O)CCO + fluoroform, FC(F)F
Broken: C-C in O=C(CCO)OCC(F)(F)F 96.2, H-H in hydrogen, [H][H] 104.1
Formed: C-H in COC(=O)CCO 99.7, C-H in fluoroform, FC(F)F 106.6
ΔH = 200.3 - 206.3 = -6.0 kcal/mol

C#CC(N)C(=O)OCC + chlorine, ClCl -> hydrogen chloride, Cl + C#CC(N)C(=O)OCCCl
Broken: H-C in C#CC(N)C(=O)OCC 103.0, Cl-Cl in chlorine, ClCl 57.8
Formed: H-Cl in hydrogen chloride, Cl 103.0, C-Cl in C#CC(N)C(=O)OCCCl 84.4
ΔH = 160.8 - 187.4 = -26.6 kcal/mol